**Conformers (computed, gas phase, atoms numbered as in the SMILES, hydrogens last, ±0.1 kcal/mol)**

**CCC(=O)[C@@H]1CC[C@@H](NC(=O)N[C@@H](S)n2ncc(Cl)n2)CO1**

conformer: shape | relative energy (kcal/mol)
1: C1-C2-C3-O4 2°; C2-C3-C5-C6 121°; C7-C8-N9-C10 -151°; C8-N9-C10-O11 176°; N9-C10-N12-C13 -169°; C3 on C5 equatorial; N9 on C8 equatorial | 0.00
2: C1-C2-C3-O4 1°; C2-C3-C5-C6 113°; C7-C8-N9-C10 -158°; C8-N9-C10-O11 -6°; N9-C10-N12-C13 166°; C3 on C5 equatorial; N9 on C8 equatorial | 0.01
3: C1-C2-C3-O4 2°; C2-C3-C5-C6 105°; C7-C8-N9-C10 -86°; C8-N9-C10-O11 -10°; N9-C10-N12-C13 166°; C3 on C5 equatorial; N9 on C8 equatorial | 0.20
4: C1-C2-C3-O4 104°; C2-C3-C5-C6 115°; C7-C8-N9-C10 -156°; C8-N9-C10-O11 -5°; N9-C10-N12-C13 167°; C3 on C5 equatorial; N9 on C8 equatorial | 0.67
5: C1-C2-C3-O4 1°; C2-C3-C5-C6 117°; C7-C8-N9-C10 63°; C8-N9-C10-O11 -2°; N9-C10-N12-C13 13°; C3 on C5 equatorial; N9 on C8 equatorial; hydrogen bond N9-H···N16 2.17 Å | 1.52

**CCC(=O)[C@@H]1CC[C@@H](NC(=O)N[C@H](S)n2ncc(Cl)n2)CO1**

1: C1-C2-C3-O4 -113°; C2-C3-C5-C6 152°; C7-C8-N9-C10 -162°; C8-N9-C10-O11 6°; N9-C10-N12-C13 -13°; C3 on C5 equatorial; N9 on C8 equatorial; hydrogen bond N9-H···N20 2.15 Å | 0.00
2: C1-C2-C3-O4 -125°; C2-C3-C5-C6 166°; C7-C8-N9-C10 55°; C8-N9-C10-O11 -156°; N9-C10-N12-C13 -175°; hydrogen bond N12-H···O22 1.81 Å | 1.64
3: C1-C2-C3-O4 -4°; C2-C3-C5-C6 154°; C7-C8-N9-C10 57°; C8-N9-C10-O11 -159°; N9-C10-N12-C13 -172°; hydrogen bond N12-H···O22 1.85 Å | 1.96
4: C1-C2-C3-O4 18°; C2-C3-C5-C6 -59°; C7-C8-N9-C10 -159°; C8-N9-C10-O11 9°; N9-C10-N12-C13 -167°; C3 on C5 equatorial; N9 on C8 equatorial | 3.47
5: C1-C2-C3-O4 -92°; C2-C3-C5-C6 104°; C7-C8-N9-C10 -165°; C8-N9-C10-O11 14°; N9-C10-N12-C13 11°; hydrogen bond N9-H···N20 2.22 Å | 3.83

**CCC(=O)[C@@H]1CC[C@H](NC(=O)N[C@@H](S)n2ncc(Cl)n2)CO1**

1: C1-C2-C3-O4 -115°; C2-C3-C5-C6 156°; C7-C8-N9-C10 159°; C8-N9-C10-O11 -11°; N9-C10-N12-C13 -170°; C3 on C5 equatorial; N9 on C8 axial | 0.00
2: C1-C2-C3-O4 16°; C2-C3-C5-C6 -58°; C7-C8-N9-C10 58°; C8-N9-C10-O11 25°; N9-C10-N12-C13 168°; hydrogen bond N9-H···O4 2.02 Å | 0.39
3: C1-C2-C3-O4 -4°; C2-C3-C5-C6 147°; C7-C8-N9-C10 79°; C8-N9-C10-O11 13°; N9-C10-N12-C13 -166° | 4.45
4: C1-C2-C3-O4 -114°; C2-C3-C5-C6 154°; C7-C8-N9-C10 167°; C8-N9-C10-O11 -10°; N9-C10-N12-C13 168° | 4.86
5: C1-C2-C3-O4 3°; C2-C3-C5-C6 101°; C7-C8-N9-C10 171°; C8-N9-C10-O11 -8°; N9-C10-N12-C13 168° | 5.08